# Computed isomers (isolated molecules, 298.15 K, from a machine-learned potential, ±0.009 eV)

## C5H8N2O3

isomer: ΔH relative to the lowest isomer listed (eV)
CC(=O)C/C=N\C[N+](=O)[O-]: 0.134
CC(=O)C/C=N/C[N+](=O)[O-]: 0.000

## C11H19NOSi

C[Si](C)(C)C[C@@H]1C[C@H]2OCC[C@]12C#N: 1.282
C[Si](C)(C)C[C@@H]1C[C@@H]2OCC[C@@]12C#N: 1.172
C[Si](C)(C)C[C@@H]1C[C@H]2OCC[C@@]12C#N: 0.000
C[Si](C)(C)C[C@@H]1C[C@@H]2OCC[C@]12C#N: 0.007

## C5H7BrS

C=CCS/C=C/Br: 0.050
C=CCS/C=C\Br: 0.000